Computed bonds broken and formed (gas phase, 298.15 K, bond dissociation enthalpies in kJ/mol, machine-learned potential, ±2 kJ/mol):

NC1CCC=CC1Cl + O -> OC1CCC=CC1Cl + N
Broken: C-N in NC1CCC=CC1Cl 360, O-H in O 496
Formed: C-O in OC1CCC=CC1Cl 399, N-H in N 449
ΔH = 856 - 848 = 8 kJ/mol